## Calculated proton affinities of C=Cc1ccc(C=O)s1 (gas phase, 298.15 K, ±0.5 kcal/mol)

| ion formed | atom | proton affinity (kcal/mol) |
| --- | --- | --- |
| C=Cc1ccc(C=[OH+])s1 | O | 208.1 |